## Calculated reaction thermochemistry (gas phase, 298.15 K, ±0.03 eV)

reaction	type	heat of reaction (eV)	ΔG (eV)
NCc1scnc1NO + nitric acid, O[N+](=O)[O-] -> NCc1sc([N+](=O)[O-])nc1NO + water, O	nitration of the aromatic ring with nitric acid	-1.047	-0.993
NCc1snc2c([N+](=O)[O-])cnc(Cl)c12 + chlorine, ClCl -> NCc1snc2c([N+](=O)[O-])c(Cl)nc(Cl)c12 + hydrogen chloride, Cl	chlorination of the aromatic ring	-1.120	-1.104
NCn1c(O)nnc1S(N)(=O)=O + chlorine, ClCl -> NC(Cl)n1c(O)nnc1S(N)(=O)=O + hydrogen chloride, Cl	chlorination of a saturated carbon	-1.039	-0.970
NCn1cc(C(F)(F)C=O)nn1 + hydroxylamine, NO -> NCn1cc(C(F)(F)C=NO)nn1 + water, O	oxime formation	-0.629	-0.555